Isomers (calculated, isolated molecules, 298.15 K):

C6H6F3NO (±0.2 kcal/mol):

isomer: relative enthalpy (kcal/mol)
C=C[C@H]1C(=O)N[C@H]1C(F)(F)F: 1.5
C=C[C@H]1C(=O)N[C@@H]1C(F)(F)F: 0.0

C14H21N3O2S (±0.9 kcal/mol):

NN[C@]1(C(=O)Nc2cccc(CCO)c2)CCCSC1: 13.2
NC(=O)[C@H]1CC[C@H](/C=C(/CCO)CCc2ncns2)C1: 0.0
O=S(=O)(Nc1cccnc1)[C@H]1CCCC[C@H]2NCC[C@@H]21: 16.6
O=S(=O)(N[C@H]1CN[C@H]2CCCC[C@@H]2C1)c1cccnc1: 10.1
CC(C)(CNC(=O)Nc1ccncc1)[C@H]1COCSC1: 2.2

C9H6N2O3 (±0.2 kcal/mol):

N#Cc1ccc([C@H]2O[C@@H]2[N+](=O)[O-])cc1: 0.0
N#Cc1ccc([C@H]2O[C@H]2[N+](=O)[O-])cc1: 1.3

C14H17NO2Si (±0.3 kcal/mol):

C[Si](C)(C)/C(O)=C/C(=O)Cc1ccc(C#N)cc1: 0.0
C[Si](C)(C)/C(O)=C\C(=O)Cc1ccc(C#N)cc1: 7.4